# Electron affinities of radicals (calculated, gas phase, 298.15 K, ±2 kJ/mol)

radical: anion, electron affinity (kJ/mol)
O=NOC[CH]C(=O)O: O=NOC[CH-]C(=O)O, 237.4
[O]C(=O)CCON=O: O=NOCCC(=O)[O-], 366.6
CSC1CC[C](C#N)CC1: CSC1CC[C-](C#N)CC1, 140.7
CC(C[NH])c1nnco1: CC(C[NH-])c1nnco1, 120.2
CSC1(F)CNC2(C([O])=O)CCNC2(OC(F)(F)F)C1: CSC1(F)CNC2(C(=O)[O-])CCNC2(OC(F)(F)F)C1, 389.6